# Computed enthalpies of homolysis (gas phase, 298.15 K, from a machine-learned potential, ±1.8 kJ/mol)

## Fc1nc(Cl)ns1

bond	radicals formed	enthalpy of homolysis (kJ/mol)
C-Cl	Fc1n[c]ns1 + chlorine atom, [Cl]	398
C-F	fluorine atom, [F] + Clc1n[c]sn1	518

## Fc1nccnn1

bond	radicals formed	enthalpy of homolysis (kJ/mol)
C-H	Fc1n[c]cnn1 + hydrogen atom, [H]	447
C-H	Fc1nc[c]nn1 + hydrogen atom, [H]	466
C-F	fluorine atom, [F] + [c]1nccnn1	538

## Fc1ncnc(Br)n1

bond	radicals formed	enthalpy of homolysis (kJ/mol)
C-Br	Fc1n[c]ncn1 + bromine atom, [Br]	324
C-H	Fc1n[c]nc(Br)n1 + hydrogen atom, [H]	461
C-F	fluorine atom, [F] + Brc1n[c]ncn1	541

## Fc1ncno1

bond	radicals formed	enthalpy of homolysis (kJ/mol)
C-H	Fc1n[c]no1 + hydrogen atom, [H]	499
C-F	fluorine atom, [F] + [c]1ncno1	547

## Fc1nnc[nH]1

bond	radicals formed	enthalpy of homolysis (kJ/mol)
N-H	FC1=NN=C[N]1 + hydrogen atom, [H]	406
C-H	Fc1nn[c][nH]1 + hydrogen atom, [H]	496
C-F	fluorine atom, [F] + [c]1nnc[nH]1	539